Geometry (calculated, gas phase, Å, at the energy minimum):

40
C14H20BrFN2OS
C -1.029 3.299 0.121
H 1.502 2.840 -1.602
H 0.187 -1.204 -0.018
H -0.494 3.676 -0.751
N -1.883 -1.577 -2.573
H 0.414 0.038 -1.911
C -0.274 0.852 -0.073
H -1.666 -2.228 2.955
C -1.282 -2.053 1.948
H 1.876 0.392 1.909
N -2.373 -1.334 -1.315
H -0.030 -0.557 2.827
H -1.412 0.081 1.987
C 1.738 -0.301 1.085
C -2.077 -2.272 -0.461
H -2.993 -3.144 1.230
S -1.157 -3.563 -1.150
H -2.014 2.979 -0.219
C 2.680 1.480 -0.468
H -3.164 -1.399 1.092
H -0.404 1.560 -2.103
C -1.232 -2.699 -2.631
H -0.773 -3.061 -3.537
Br 2.273 -2.046 1.836
H -1.332 0.624 -0.245
C 1.664 1.760 -1.577
C -0.269 2.142 0.721
H -1.119 4.093 0.855
H 2.108 1.501 -2.537
H 2.476 2.100 0.407
F 2.620 -0.825 -1.074
O 0.305 2.254 1.786
H 3.667 1.770 -0.829
C 0.320 1.034 -1.480
C -0.624 -0.673 1.921
H -0.534 -2.826 1.763
C -2.460 -2.225 0.982
C 0.264 -0.375 0.689
C 2.756 0.039 0.011
H 3.745 -0.150 0.430
SMILES: CC(=O)[C@H]1CCC[C@H](F)[C@H](Br)[C@H]1CCCc1nncs1

40
C14H20BrFN2OS
C 2.656 1.244 0.120
H -5.074 0.546 3.614
H 1.812 -1.424 -0.593
C 2.918 0.289 1.284
H 3.669 0.735 1.937
C -3.454 -0.022 0.637
C -2.904 0.044 -0.749
N -3.614 -0.681 2.764
C 1.701 0.018 2.154
C 1.612 -1.353 -3.352
H -2.542 -0.947 -1.013
O -0.566 -1.344 -2.425
C 1.156 -0.608 -0.918
H 2.875 0.304 -1.796
H -0.686 -1.223 -0.062
C -4.495 0.273 2.747
H -2.180 2.073 -0.764
H 1.167 -2.008 -4.095
H -3.699 0.299 -1.450
N -3.013 -0.848 1.544
C -1.767 1.067 -0.874
H -1.367 0.993 -1.885
C -0.663 0.900 0.169
H 3.326 -0.665 0.946
H 2.012 -0.468 3.077
H 2.534 -1.786 -2.967
S -4.667 1.056 1.230
H -1.102 1.034 1.159
C 0.062 -0.459 0.148
H -0.277 -0.773 2.238
H 2.022 2.049 0.486
C 0.611 -1.114 -2.246
H 0.047 1.717 0.056
C 0.566 -0.800 1.551
H 1.507 1.384 -1.698
F 1.154 1.252 2.531
H 3.600 1.714 -0.156
C 2.057 0.616 -1.147
Br 1.142 -2.677 1.627
H 1.865 -0.404 -3.825
SMILES: CC(=O)[C@H]1CCC[C@@H](F)[C@H](Br)[C@H]1CCCc1nncs1

28
C8H14NO4P
C -2.838 -0.404 -1.566
C -1.844 -0.926 0.474
H -0.598 3.192 1.308
C -1.583 -0.467 1.877
H 2.211 -0.113 -2.589
H 5.385 -0.238 -1.749
H 1.608 1.434 0.915
H -1.216 -1.318 2.446
C 2.437 -0.420 -1.570
P -0.390 0.937 2.124
O 0.445 0.419 -0.504
H -2.170 2.538 1.764
H 2.662 -0.772 1.119
C 1.306 -0.746 -0.654
O 4.532 -0.141 -2.177
C 1.613 -0.767 0.845
H -2.515 -0.127 2.330
N 3.638 -0.489 -1.157
H -1.443 2.072 0.213
H 1.071 -1.553 1.364
H -3.220 -1.414 -1.682
H -1.886 -0.313 -2.084
C 0.905 0.596 0.868
O -2.661 -0.090 -0.181
H 0.729 -1.589 -1.032
C -1.236 2.311 1.253
H -3.549 0.323 -1.942
O -1.394 -1.936 -0.012
SMILES: COC(=O)C[P@](C)[C@H]1C[C@H](/C=N/O)O1

28
C8H14NO4P
H -2.366 0.987 2.347
H 2.253 -2.435 4.172
C -0.468 2.110 -1.037
C 1.544 -1.234 0.199
H 2.083 0.841 -0.214
C 2.123 -0.132 -0.700
H 1.115 -0.122 2.091
H -1.951 -0.468 -1.746
C 0.883 -0.409 -1.559
H 1.100 -1.152 -2.338
H -2.385 0.739 -2.974
C -1.619 0.035 -2.651
H -1.474 -0.696 -3.445
O 1.890 -1.655 3.747
H -1.302 2.696 -1.426
C -2.402 0.305 1.502
C 1.509 -1.041 1.668
H 1.957 -2.219 -0.029
H 3.098 -0.305 -1.143
H -3.410 -0.063 1.347
O -0.122 1.574 1.272
H -1.714 -0.520 1.668
O 0.242 -1.081 -0.435
N 1.962 -1.988 2.391
O -2.054 0.987 0.292
H 0.380 2.776 -0.893
P -0.038 0.932 -2.406
C -0.834 1.537 0.297
SMILES: COC(=O)C[P@](C)[C@H]1C[C@@H](/C=N/O)O1

11
C4H4Cl2O
C -0.316 -0.254 0.689
O -0.638 -2.551 0.110
C 1.398 0.995 -0.547
H 2.190 0.588 0.064
Cl 1.941 2.065 -1.775
H -0.650 1.140 -0.997
H -2.041 -1.177 -0.364
H 0.523 -0.629 1.268
Cl -1.450 0.552 1.825
C 0.114 0.701 -0.369
C -1.070 -1.429 0.094
SMILES: O=C[C@H](Cl)/C=C/Cl

26
C8H8N6O4
O -2.536 2.570 -1.240
C -0.121 2.686 0.073
H -3.387 2.391 -1.656
C 0.735 -2.855 -0.314
H 2.675 -2.069 0.057
O 1.598 3.540 1.095
C 0.013 -1.705 -0.493
C 0.883 2.447 0.932
N 0.924 4.536 0.223
H 0.609 0.971 2.470
H 2.666 -3.631 -0.765
C -0.218 0.414 0.501
C 0.881 1.042 1.417
H -2.050 -1.518 -0.946
O 0.401 -0.404 -0.478
C 2.176 -3.035 0.003
H -0.951 -0.171 1.053
N -1.245 -2.107 -0.776
O -2.695 0.353 -0.848
N -0.054 3.976 -0.341
N -0.887 1.539 -0.159
H 1.818 0.515 1.256
N -1.319 -3.444 -0.763
N -0.125 -3.898 -0.494
H 2.303 -3.547 0.955
C -2.095 1.404 -0.761
SMILES: Cc1nn[nH]c1O[C@H]1Cc2onnc2N1C(=O)O